**Calculated geometry (isolated molecules, Å, at the energy minimum)**

NS(=O)(=O)[C@H](Cc1ccccc1)[C@H]1O[C@H]2C[C@H](CO)CC[C@]21Br, C16H22BrNO4S:

45
C16H22BrNO4S
H 0.735 1.003 6.143
C 0.160 -0.818 -1.205
O -1.003 0.798 -0.489
H -1.045 -2.298 -5.011
O 3.277 0.749 2.141
C 0.655 1.955 1.578
C -1.132 0.490 5.214
C 0.041 -0.013 0.102
C -1.293 0.985 2.859
H 0.877 -1.965 -3.693
H -2.857 -0.957 -5.438
H -0.070 2.531 1.003
H 1.689 1.336 -0.196
C 0.795 -0.878 -3.623
C -1.862 0.497 4.030
H -2.295 0.697 -3.190
C -1.263 0.468 -2.930
C 0.168 0.986 5.223
O 3.030 -0.945 0.335
H -0.363 -0.630 0.905
C -1.511 -1.683 -4.235
H 1.906 -2.130 2.175
H -0.621 0.115 -4.930
C 0.738 1.472 4.050
S 2.464 -0.139 1.371
H 1.660 -0.892 3.330
H -1.564 -2.291 -3.332
Br 0.121 -2.745 -0.928
H -1.866 0.999 1.940
H -1.576 0.113 6.124
C 0.019 1.464 2.853
H 1.326 0.641 -2.195
H 1.506 -0.469 -4.340
H 1.751 1.851 4.055
H -2.878 0.127 4.019
C 1.168 0.853 0.633
C -0.648 -0.448 -3.992
H 2.181 -0.873 -1.943
H -2.045 -0.812 -1.343
O -2.853 -1.373 -4.574
C 1.220 -0.448 -2.219
N 1.668 -1.167 2.359
H -0.713 1.408 -2.889
H 1.495 2.606 1.814
C -1.191 -0.169 -1.560

Rotational constants (GHz): 0.362, 0.132, 0.121

NS(=O)(=O)[C@H](Cc1ccccc1)[C@H]1O[C@@H]2C[C@H](CO)CC[C@@]21Br, C16H22BrNO4S:

45
C16H22BrNO4S
H 4.231 4.106 -3.523
N -0.407 2.638 -2.231
H 2.712 2.503 0.145
O -2.207 1.209 -1.363
H -0.960 -1.075 -0.305
H -3.451 -0.216 0.579
C 3.708 3.326 -2.988
C -2.909 -0.618 1.435
H -3.784 -2.567 1.303
O -0.512 0.204 -2.871
H -3.465 -0.348 2.335
Br -1.770 1.938 1.884
C -0.548 -0.331 0.381
C 1.572 0.257 -0.855
S -0.856 1.120 -1.829
C -1.166 -3.980 1.940
H 0.271 2.672 -2.980
C 0.186 0.740 -0.415
C 2.854 2.420 -0.926
C -1.969 -2.790 2.463
H -1.852 -4.737 1.558
H -2.321 -2.399 0.374
C -1.095 -1.789 3.244
O 0.317 -0.984 1.347
H 2.152 0.358 -3.511
H 2.104 -0.028 0.052
C 3.527 3.424 -1.611
C -0.550 -0.622 2.458
H -0.613 -4.427 2.775
H 0.259 1.664 0.158
H 3.367 2.128 -4.736
C 3.221 2.217 -3.669
H -2.665 -3.210 3.194
O -0.295 -3.673 0.871
H -1.212 3.233 -2.362
H 3.909 4.279 -1.073
H -0.266 -2.311 3.728
H 0.174 -2.854 1.083
C -2.783 -2.138 1.326
H -1.685 -1.343 4.049
C -1.547 0.046 1.502
H -0.029 0.073 3.114
H 1.458 -0.636 -1.469
C 2.545 1.213 -2.979
C 2.349 1.308 -1.602

Rotational constants (GHz): 0.330, 0.137, 0.122

NS(=O)(=O)[C@H](Cc1conn1)CC1SCCCCCS1, C11H19N3O3S3:

39
C11H19N3O3S3
H 1.759 -1.924 -0.960
H -0.657 -1.068 -3.722
H 3.042 -0.902 3.492
O 3.851 -1.410 1.667
H 1.003 -0.555 -1.757
O -0.415 2.329 4.098
C -0.921 0.338 -0.104
S -0.548 2.603 2.701
N 3.195 0.280 0.474
C -0.912 -2.016 -3.244
H -0.255 2.392 0.033
N 3.847 -0.789 0.387
C 0.274 -2.496 -2.408
H 0.096 0.417 2.255
H 1.984 1.796 3.224
C 3.154 -0.604 2.466
H -2.508 3.009 1.734
H -1.046 -2.739 -4.050
H 2.215 2.523 1.636
C 2.723 0.467 1.758
H 1.105 -2.707 -3.087
S -0.269 -1.349 0.105
C 0.098 1.398 0.319
H -3.469 -0.434 -1.426
O -0.215 3.884 2.160
C 1.877 1.625 2.153
H -1.787 0.371 0.558
S -1.442 0.786 -1.771
H -3.132 -0.015 -3.095
H -3.040 -2.341 -3.059
H -2.175 -2.433 -1.544
C -2.237 -1.881 -2.478
C -2.694 -0.446 -2.193
H 0.015 -3.446 -1.934
H -2.651 2.023 3.089
C 0.398 1.371 1.820
N -2.101 2.261 2.277
H 1.024 1.230 -0.232
C 0.813 -1.546 -1.343

Rotational constants (GHz): 0.324, 0.218, 0.145